Conformers (calculated, isolated molecules, atoms numbered as in the SMILES, hydrogens last, from a machine-learned potential, ±0.4 kJ/mol):

COC/C=C/CCC#N:

conformer	shape	ΔE (kJ/mol)
1	C1-O2-C3-C4 -180°; O2-C3-C4-C5 1°; C4-C5-C6-C7 -109°; C5-C6-C7-C8 65°	0.00
2	C1-O2-C3-C4 179°; O2-C3-C4-C5 -1°; C4-C5-C6-C7 -118°; C5-C6-C7-C8 -180°	0.15
3	C1-O2-C3-C4 177°; O2-C3-C4-C5 127°; C4-C5-C6-C7 -116°; C5-C6-C7-C8 -61°	1.29
4	C1-O2-C3-C4 -179°; O2-C3-C4-C5 0°; C4-C5-C6-C7 -119°; C5-C6-C7-C8 -63°	1.50
5	C1-O2-C3-C4 -176°; O2-C3-C4-C5 -122°; C4-C5-C6-C7 -114°; C5-C6-C7-C8 -179°	1.82

COC/C=C/CCC(=O)O:

conformer	shape	ΔE (kJ/mol)
1	C1-O2-C3-C4 68°; O2-C3-C4-C5 -121°; C4-C5-C6-C7 -6°; C5-C6-C7-C8 -67°; C6-C7-C8-O9 -29°	0.00
2	C1-O2-C3-C4 -177°; O2-C3-C4-C5 -123°; C4-C5-C6-C7 -116°; C5-C6-C7-C8 -68°; C6-C7-C8-O9 -8°	0.16
3	C1-O2-C3-C4 179°; O2-C3-C4-C5 0°; C4-C5-C6-C7 -110°; C5-C6-C7-C8 72°; C6-C7-C8-O9 26°	0.50
4	C1-O2-C3-C4 70°; O2-C3-C4-C5 -123°; C4-C5-C6-C7 117°; C5-C6-C7-C8 178°; C6-C7-C8-O9 -2°	0.97
5	C1-O2-C3-C4 179°; O2-C3-C4-C5 -2°; C4-C5-C6-C7 -2°; C5-C6-C7-C8 -180°; C6-C7-C8-O9 -1°	2.38